Distorted molecules: calculated positions (Å) and forces (eV/Å, ±0.009); atoms in the order of the SMILES, hydrogens last

CC#C[C@@H]1N[C@@H]1C:

Energy above the relaxed shape: 3.813 eV

C1: at (1.660, 2.513, 0.203); force (0.423, -2.293, 6.673)
C2: at (1.284, 1.232, -0.267); force (-2.785, -5.178, -0.566)
C3: at (0.888, 0.047, -0.490); force (2.706, 7.979, 2.363)
C4: at (0.291, -1.068, -0.923); force (-7.278, -1.391, 0.741)
N5: at (-1.201, -0.931, -1.514); force (4.743, -8.523, 0.776)
C6: at (-1.054, -1.811, -0.184); force (2.974, 5.697, -3.398)
C7: at (-1.459, -1.245, 1.075); force (-2.223, 5.659, 0.022)
H8: at (1.364, 2.961, 1.257); force (-0.834, -1.048, -2.347)
H9: at (2.654, 2.383, 0.539); force (1.805, -0.473, 0.274)
H10: at (1.826, 3.184, -0.460); force (0.023, 4.701, -4.564)
H11: at (0.889, -1.673, -1.459); force (1.325, -2.373, -2.033)
H12: at (-1.682, -0.164, -1.359); force (-2.196, 5.085, 1.741)
H13: at (-0.918, -2.809, -0.229); force (-0.195, -3.148, -0.938)
H14: at (-1.339, 0.086, 0.938); force (-0.075, -3.864, 0.638)
H15: at (-2.562, -1.291, 1.282); force (0.958, -0.393, -0.177)
H16: at (-0.907, -1.518, 1.933); force (0.628, -0.433, 0.794)

Bond to hydrogen, length, relaxed length, force on H away from its neighbour:
C1–H8 1.183 1.090 -2.279
C1–H9 1.057 1.088 1.842
C1–H10 0.958 1.089 6.457
C4–H11 1.005 1.080 3.300
N5–H12 0.919 1.016 5.690
C6–H13 1.008 1.083 3.132
C7–H14 1.343 1.090 -3.900
C7–H15 1.123 1.089 -0.957
C7–H16 1.056 1.089 1.085

O=C(O)c1ccc(CCO)cc1:

Energy above the relaxed shape: 5.534 eV

O1: at (-2.294, -2.262, -2.883); force (-1.061, 1.935, 4.017)
C2: at (-2.563, -1.487, -1.876); force (11.590, -2.231, -6.978)
O3: at (-3.672, -1.163, -1.587); force (-0.283, 9.219, 7.286)
C4: at (-1.342, -0.614, -1.288); force (-2.388, -3.335, 0.348)
C5: at (-1.574, 0.171, -0.186); force (-2.963, 3.474, 1.638)
C6: at (-0.558, 0.912, 0.415); force (-0.475, -0.012, 0.660)
C7: at (0.853, 0.659, 0.103); force (-6.899, -0.725, -1.449)
C8: at (1.788, 1.338, 0.814); force (5.778, 2.176, -0.783)
C9: at (2.337, 0.473, 1.861); force (-0.738, 6.649, 7.447)
O10: at (1.298, 0.336, 3.039); force (1.653, -0.074, -2.439)
C11: at (1.131, -0.198, -0.874); force (-8.272, -3.043, -1.817)
C12: at (-0.080, -1.000, -1.581); force (3.064, 5.674, 4.464)
H13: at (-4.222, -1.706, -1.878); force (-7.995, -7.310, -4.353)
H14: at (-2.736, 0.454, 0.091); force (3.165, -0.845, -0.614)
H15: at (-0.881, 1.719, 1.168); force (0.911, -1.459, -1.075)
H16: at (2.660, 1.509, -0.022); force (-1.469, 0.298, 2.384)
H17: at (1.398, 2.230, 1.236); force (0.140, 0.996, 0.225)
H18: at (2.632, -0.400, 1.584); force (1.780, -5.453, -1.731)
H19: at (3.133, 1.028, 2.543); force (-1.127, -1.232, -1.988)
H20: at (0.641, -0.209, 2.617); force (-0.702, -0.318, 0.159)
H21: at (2.021, -0.396, -1.199); force (5.101, -1.124, -1.723)
H22: at (0.045, -1.608, -2.335); force (1.187, -3.262, -3.679)

Bond to hydrogen, length, relaxed length, force on H away from its neighbour:
O3–H13 0.826 0.964 11.665
C5–H14 1.228 1.080 -3.329
C6–H15 1.150 1.083 -1.984
C8–H16 1.220 1.091 -2.642
C8–H17 1.061 1.090 0.875
C9–H18 0.962 1.095 5.991
C9–H19 1.186 1.088 -2.476
O10–H20 0.952 0.960 0.596
C11–H21 0.968 1.083 5.499
C12–H22 0.977 1.081 5.023

O=CC(=O)CB(O)O:

Energy above the relaxed shape: 0.737 eV

O1: at (-0.685, 0.074, 2.091); force (-1.466, -0.176, -0.271)
C2: at (0.488, 0.138, 1.910); force (3.181, 0.241, 2.587)
C3: at (1.181, 0.365, 0.593); force (3.790, -0.442, -0.789)
O4: at (2.441, 0.231, 0.480); force (-3.701, 0.202, 0.999)
C5: at (0.319, 0.763, -0.493); force (-0.820, 2.091, -2.223)
B6: at (-0.654, -0.391, -1.053); force (2.186, 1.555, -0.776)
O7: at (-1.492, -1.026, -0.324); force (-2.568, -2.590, -0.041)
O8: at (-0.523, -0.746, -2.321); force (-0.023, -0.386, -2.558)
H9: at (1.225, 0.119, 2.824); force (-0.970, -0.142, -1.455)
H10: at (0.917, 1.156, -1.393); force (-0.731, -0.566, 1.540)
H11: at (-0.350, 1.619, -0.109); force (0.782, -1.186, -0.569)
H12: at (-1.553, -0.702, 0.529); force (-0.314, 0.867, 2.800)
H13: at (-1.186, -1.356, -2.701); force (0.654, 0.531, 0.756)

Bond to hydrogen, length, relaxed length, force on H away from its neighbour:
C2–H9 1.174 1.099 -1.739
C5–H10 1.150 1.086 -1.779
C5–H11 1.152 1.094 -1.525
O7–H12 0.914 0.964 2.940
O8–H13 0.978 0.959 -1.069

CC(=O)/N=C/C=C/[C@@H]1CO1:

Energy above the relaxed shape: 0.383 eV

C1: at (-1.229, -3.634, 1.804); force (-0.024, 0.007, -0.007)
C2: at (-1.247, -2.136, 1.847); force (-0.024, 0.033, 0.033)
O3: at (-2.076, -1.483, 2.438); force (0.030, -0.031, -0.025)
N4: at (-0.145, -1.545, 1.175); force (0.020, 0.032, -0.031)
C5: at (-0.415, -0.499, 0.489); force (-0.122, 0.047, -0.022)
C6: at (0.622, 0.234, -0.209); force (-6.033, 2.225, -0.534)
C7: at (0.342, 1.329, -0.929); force (-0.131, 0.002, 0.018)
C8: at (1.361, 2.120, -1.630); force (0.008, -0.013, 0.014)
C9: at (1.191, 3.566, -1.806); force (0.014, -0.004, -0.007)
O10: at (0.954, 2.673, -2.890); force (0.001, 0.003, 0.006)
H11: at (-2.127, -4.030, 2.265); force (0.001, -0.001, 0.002)
H12: at (-1.145, -3.975, 0.773); force (0.003, -0.002, 0.003)
H13: at (-0.347, -3.990, 2.332); force (0.011, -0.010, 0.005)
H14: at (-1.440, -0.127, 0.409); force (-0.002, -0.015, 0.011)
H15: at (1.513, -0.094, -0.128); force (6.251, -2.292, 0.554)
H16: at (-0.680, 1.680, -1.018); force (0.003, 0.011, -0.010)
H17: at (2.369, 1.722, -1.624); force (0.010, 0.006, -0.008)
H18: at (2.069, 4.190, -1.905); force (0.000, -0.006, 0.000)
H19: at (0.306, 4.042, -1.403); force (-0.015, 0.006, 0.000)

Bond to hydrogen, length, relaxed length, force on H away from its neighbour:
C1–H11 1.084 1.084 0.000
C1–H12 1.089 1.089 -0.002
C1–H13 1.088 1.088 0.015
C5–H14 1.093 1.093 -0.004
C6–H15 0.953 1.083 6.681
C7–H16 1.084 1.084 0.002
C8–H17 1.084 1.084 0.007
C9–H18 1.082 1.082 -0.003
C9–H19 1.083 1.083 0.015